# Reaction enthalpies from bond strengths, calculated (isolated molecules, 298.15 K, bond dissociation enthalpies in kJ/mol, ±2 kJ/mol)

OCCC(O)CC1CCC1 + BrBr → OCCC(O)(Br)CC1CCC1 + Br; broken C-H in OCCC(O)CC1CCC1 386.8, Br-Br in BrBr 192.5; formed C-Br in OCCC(O)(Br)CC1CCC1 281.4, H-Br in Br 364.7; ΔH 579.3 - 646.1 = -66.8 kJ/mol

COC(=O)C(C)N + S → CS + COC(=O)CN; broken C-C in COC(=O)C(C)N 298.0, S-H in S 380.5; formed C-S in CS 311.1, C-H in COC(=O)CN 338.4; ΔH 678.5 - 649.5 = 29.0 kJ/mol

CCc1ccccc1Cl + Br → Clc1ccccc1CBr + C; broken C-C in CCc1ccccc1Cl 326.0, Br-H in Br 364.7; formed C-Br in Clc1ccccc1CBr 243.2, C-H in C 438.0; ΔH 690.7 - 681.2 = 9.5 kJ/mol